Bond dissociation enthalpies, calculated (isolated molecules, 298.15 K, ±0.4 kcal/mol)

Brc1cccs1

| bond | radicals formed | bond dissociation enthalpy (kcal/mol) |
| --- | --- | --- |
| C-H | Brc1cc[c]s1 + [H] | 117.6 |
| C-H | Brc1[c]ccs1 + [H] | 116.9 |
| C-H | Brc1c[c]cs1 + [H] | 115.3 |
| C-Br | [Br] + [c]1cccs1 | 83.7 |

N=CCCF

| bond | radicals formed | bond dissociation enthalpy (kcal/mol) |
| --- | --- | --- |
| C-F | [CH2]CC=N + [F] | 113.5 |
| C-H | N=CC[CH]F + [H] | 100.2 |
| C-H | N=[C]CCF + [H] | 95.9 |
| N-H | [N]=CCCF + [H] | 90.5 |
| C-C | [CH]=N + [CH2]CF | 90.0 |
| C-H | N=C[CH]CF + [H] | 89.9 |
| C-C | [CH2]C=N + [CH2]F | 81.7 |

Cc1cccc(C=O)c1C(F)(F)F

| bond | radicals formed | bond dissociation enthalpy (kcal/mol) |
| --- | --- | --- |
| C-F | Cc1cccc(C=O)c1[C](F)F + [F] | 118.2 |
| C-H | Cc1cc[c]c(C=O)c1C(F)(F)F + [H] | 115.5 |
| C-H | Cc1c[c]cc(C=O)c1C(F)(F)F + [H] | 113.0 |
| C-H | Cc1[c]ccc(C=O)c1C(F)(F)F + [H] | 112.8 |
| C-C | Cc1[c]c(C=O)ccc1 + F[C](F)F | 103.5 |
| C-C | [CH3] + O=Cc1ccc[c]c1C(F)(F)F | 101.1 |
| C-C | Cc1ccc[c]c1C(F)(F)F + [CH]=O | 93.1 |
| C-H | [CH2]c1cccc(C=O)c1C(F)(F)F + [H] | 91.8 |
| C-H | Cc1cccc([C]=O)c1C(F)(F)F + [H] | 90.0 |

Nc1n[nH]c(C(=O)F)n1

| bond | radicals formed | bond dissociation enthalpy (kcal/mol) |
| --- | --- | --- |
| C-F | Nc1n[nH]c([C]=O)n1 + [F] | 121.2 |
| C-N | [NH2] + O=C(F)c1n[c]n[nH]1 | 115.6 |
| C-C | Nc1n[c][nH]n1 + O=[C]F | 112.0 |
| N-H | [NH]c1n[nH]c(C(=O)F)n1 + [H] | 97.7 |
| N-H | NC1=N[N]C(C(=O)F)=N1 + [H] | 95.7 |